# Conformers (calculated, isolated molecules, atoms numbered as in the SMILES, hydrogens last, ±0.1 kcal/mol)

## CO/C=C\c1cccc(S)c1

conformer	shape	relative energy (kcal/mol)
1	C1-O2-C3-C4 178°; C3-C4-C5-C6 -179°; C8-C9-S10-H20 179°	0.00
2	C1-O2-C3-C4 -174°; C3-C4-C5-C6 179°; C8-C9-S10-H20 0°	0.11
3	C1-O2-C3-C4 180°; C3-C4-C5-C6 -2°; C8-C9-S10-H20 -2°	0.26
4	C1-O2-C3-C4 178°; C3-C4-C5-C6 2°; C8-C9-S10-H20 178°	0.29

## O[C@@H](Cl)/C=C\CCl

conformer	shape	relative energy (kcal/mol)
1	H8-O1-C2-Cl3 62°; O1-C2-C4-C5 154°; C4-C5-C6-Cl7 -113°	0.00
2	H8-O1-C2-Cl3 -67°; O1-C2-C4-C5 9°; C4-C5-C6-Cl7 -84°	0.16
3	H8-O1-C2-Cl3 -70°; O1-C2-C4-C5 110°; C4-C5-C6-Cl7 117°	0.97
4	H8-O1-C2-Cl3 62°; O1-C2-C4-C5 -3°; C4-C5-C6-Cl7 127°	1.23
5	H8-O1-C2-Cl3 180°; O1-C2-C4-C5 124°; C4-C5-C6-Cl7 -93°	3.29

## COC(=O)c1cc(C(C)(C)C)on1

conformer	shape	relative energy (kcal/mol)
1	C1-O2-C3-O4 0°; O2-C3-C5-C6 179°; C6-C7-C8-C9 1°	0.00
2	C1-O2-C3-O4 0°; O2-C3-C5-C6 0°; C6-C7-C8-C9 0°	1.13

## COC[C@@H]1C[C@@H]1Br

conformer	shape	relative energy (kcal/mol)
1	C1-O2-C3-C4 -178°; O2-C3-C4-C5 157°	0.00
2	C1-O2-C3-C4 179°; O2-C3-C4-C5 -86°	0.33
3	C1-O2-C3-C4 -73°; O2-C3-C4-C5 173°	0.41
4	C1-O2-C3-C4 -67°; O2-C3-C4-C5 -70°	1.37
5	C1-O2-C3-C4 168°; O2-C3-C4-C5 2°	1.41

## COC[C@@H]1C[C@H]1Br

conformer	shape	relative energy (kcal/mol)
1	C1-O2-C3-C4 -179°; O2-C3-C4-C5 35°	0.00
2	C1-O2-C3-C4 -66°; O2-C3-C4-C5 163°	0.51
3	C1-O2-C3-C4 177°; O2-C3-C4-C5 151°	0.59
4	C1-O2-C3-C4 -178°; O2-C3-C4-C5 -82°	0.66
5	C1-O2-C3-C4 68°; O2-C3-C4-C5 -93°	1.27

## C1CO[C@@H]2C[C@@H]3CNC[C@@]32C1

conformer	shape	relative energy (kcal/mol)
1	C5 on C4 equatorial; C9 on C10 axial; C6 on C10 equatorial	0.00
2	C5 on C4 equatorial; C9 on C10 axial; C6 on C10 equatorial	0.60
3	C5 on C4 equatorial; C9 on C10 axial; C6 on C10 equatorial	1.69
4	differs in other angles	5.22